Vibrations of C[C@H](CC#N)C(=O)N(c1nnsn1)[C@H](C)F, C8H10FN5OS, calculated (isolated molecules, harmonic):

Harmonic vibrations (cm^-1): 36, 39, 54, 59, 67, 88, 113, 130, 179, 219, 246, 251, 256, 296, 314, 337, 370, 383, 422, 468, 502, 549, 558, 608, 640, 704, 747, 773, 819, 857, 887, 895, 913, 943, 972, 987, 1043, 1078, 1110, 1142, 1151, 1169, 1173, 1213, 1250, 1280, 1334, 1355, 1374, 1382, 1403, 1415, 1429, 1434, 1472, 1496, 1501, 1508, 1511, 1533, 1742, 2298, 3042, 3059, 3080, 3101, 3122, 3130, 3132, 3140, 3142, 3166
Zero-point energy: 500.0 kJ/mol
Entropy at 298.15 K (vibrations below 60 cm^-1 counted as 60): 542.5 J/(mol K)
Rotational constants (GHz): 0.662, 0.353, 0.259